**Geometry and vibrations of CCCC(=O)CCC, C7H14O, computed (gas phase, Å, at the energy minimum)**

Vibrational wavenumbers, cm⁻¹: 41, 52, 119, 128, 164, 216, 264, 305, 315, 377, 452, 465, 625, 733, 774, 806, 873, 888, 912, 924, 1047, 1048, 1060, 1075, 1128, 1139, 1168, 1234, 1275, 1300, 1308, 1370, 1380, 1391, 1413, 1417, 1419, 1455, 1460, 1490, 1490, 1507, 1508, 1518, 1518, 1773, 3017, 3022, 3036, 3036, 3049, 3050, 3058, 3063, 3092, 3093, 3113, 3113, 3126, 3126
Zero-point energy: 124.8 kcal/mol
Entropy at 298.15 K (vibrations below 60 cm^-1 counted as 60): 403.4 J/(mol K)
Rotational constants (GHz): 4.892, 0.923, 0.904

22
CCCC(=O)CCC C7H14O
C -2.0173 1.7882 -1.6518
C -0.4964 1.8190 -1.7126
C 0.1422 1.4131 -0.3945
C -0.0209 -0.0545 -0.0571
O -0.3531 -0.8719 -0.8875
C 0.2536 -0.4375 1.3822
C 0.4513 -1.9286 1.6000
C 1.7569 -2.4328 1.0007
H -2.3886 2.4708 -0.8860
H -2.4546 2.0861 -2.6034
H -2.3744 0.7862 -1.4192
H -0.1584 2.8228 -1.9731
H -0.1457 1.1463 -2.4953
H 1.2208 1.6009 -0.4052
H -0.2523 2.0059 0.4360
H -0.6004 -0.0665 1.9585
H 1.1180 0.1322 1.7358
H 0.4348 -2.1318 2.6714
H -0.3880 -2.4637 1.1562
H 2.6105 -1.9136 1.4390
H 1.8868 -3.4986 1.1820
H 1.7752 -2.2722 -0.0760